Bonds broken and formed, calculated (gas phase, 298.15 K, bond dissociation enthalpies in kcal/mol, ±0.5 kcal/mol)

COC(N)(C#N)CCF + N -> COC(N)(C#N)CN + CF
Broken: C-C in COC(N)(C#N)CCF 94.1, N-H in N 107.2
Formed: C-N in COC(N)(C#N)CN 90.3, C-H in CF 101.0
ΔH = 201.3 - 191.3 = 10.0 kcal/mol